Molecules relaxed and distorted, calculated positions (Å). Atoms in the order of the SMILES, hydrogens last

O=C[C@@H]1C(=O)OC[C@@H]1C1CC1

2.195 eV higher:
O1: at (2.524, 1.303, 0.788)
C2: at (1.410, 1.327, 0.989)
C3: at (0.398, 1.499, -0.134)
C4: at (-0.907, 2.099, 0.419)
O5: at (-1.079, 2.935, 1.133)
O6: at (-1.954, 1.481, -0.304)
C7: at (-1.500, 0.548, -1.200)
C8: at (-0.104, 0.113, -0.744)
C9: at (-0.229, -0.907, 0.274)
C10: at (-0.109, -2.313, -0.055)
C11: at (0.957, -1.826, 0.762)
H12: at (1.025, 1.265, 1.949)
H13: at (0.827, 2.108, -0.897)
H14: at (-2.191, -0.319, -1.244)
H15: at (-1.436, 0.973, -2.186)
H16: at (0.617, -0.284, -1.466)
H17: at (-0.829, -0.770, 1.092)
H18: at (-0.004, -2.633, -1.166)
H19: at (-0.808, -3.130, 0.434)
H20: at (1.205, -2.061, 1.657)
H21: at (1.915, -1.629, 0.108)

Relaxed:
O1: at (2.611, 1.386, 0.726)
C2: at (1.429, 1.359, 0.957)
C3: at (0.389, 1.466, -0.134)
C4: at (-0.910, 2.083, 0.351)
O5: at (-1.051, 2.923, 1.190)
O6: at (-1.947, 1.519, -0.310)
C7: at (-1.460, 0.532, -1.238)
C8: at (-0.084, 0.124, -0.712)
C9: at (-0.189, -0.955, 0.334)
C10: at (-0.132, -2.391, -0.098)
C11: at (1.021, -1.786, 0.656)
H12: at (1.047, 1.240, 1.982)
H13: at (0.793, 2.099, -0.927)
H14: at (-2.173, -0.288, -1.247)
H15: at (-1.406, 0.986, -2.229)
H16: at (0.566, -0.214, -1.519)
H17: at (-0.855, -0.730, 1.160)
H18: at (0.008, -2.587, -1.152)
H19: at (-0.756, -3.103, 0.418)
H20: at (1.172, -2.090, 1.680)
H21: at (1.926, -1.573, 0.107)

CSc1nccc(P(C)C)n1

0.282 eV higher:
C1: at (1.885, 0.765, 3.856)
S2: at (0.415, 1.230, 2.965)
C3: at (0.761, 0.535, 1.401)
N4: at (1.895, -0.142, 1.180)
C5: at (2.024, -0.619, -0.069)
C6: at (1.107, -0.419, -1.020)
C7: at (-0.055, 0.249, -0.675)
P8: at (-1.344, 0.715, -1.933)
C9: at (-2.859, 0.233, -0.916)
C10: at (-1.233, -0.743, -3.077)
N11: at (-0.248, 0.759, 0.540)
H12: at (2.008, -0.320, 3.887)
H13: at (1.786, 1.165, 4.884)
H14: at (2.788, 1.170, 3.393)
H15: at (2.986, -1.156, -0.190)
H16: at (1.269, -0.849, -1.991)
H17: at (-2.912, 0.828, -0.062)
H18: at (-3.735, 0.360, -1.508)
H19: at (-2.773, -0.789, -0.612)
H20: at (-2.135, -0.739, -3.695)
H21: at (-0.391, -0.677, -3.711)
H22: at (-1.235, -1.718, -2.514)

Relaxed:
C1: at (1.903, 0.748, 3.866)
S2: at (0.424, 1.239, 2.970)
C3: at (0.746, 0.551, 1.394)
N4: at (1.882, -0.114, 1.189)
C5: at (2.039, -0.601, -0.046)
C6: at (1.098, -0.438, -1.047)
C7: at (-0.057, 0.278, -0.720)
P8: at (-1.365, 0.703, -1.928)
C9: at (-2.828, 0.230, -0.929)
C10: at (-1.260, -0.741, -3.058)
N11: at (-0.229, 0.779, 0.507)
H12: at (1.982, -0.333, 3.914)
H13: at (1.791, 1.159, 4.867)
H14: at (2.790, 1.158, 3.393)
H15: at (2.958, -1.145, -0.228)
H16: at (1.258, -0.851, -2.031)
H17: at (-2.872, 0.872, -0.054)
H18: at (-3.724, 0.389, -1.528)
H19: at (-2.782, -0.810, -0.610)
H20: at (-2.137, -0.723, -3.704)
H21: at (-0.383, -0.662, -3.698)
H22: at (-1.234, -1.690, -2.521)

CC(=O)ONC(=S)NN

3.582 eV higher:
C1: at (0.969, 1.752, -2.019)
C2: at (1.348, 0.927, -0.830)
O3: at (2.289, 0.554, -0.498)
O4: at (0.107, 0.964, -0.063)
N5: at (0.558, 0.403, 1.202)
C6: at (-0.130, -0.804, 1.533)
S7: at (0.247, -1.905, 2.557)
N8: at (-1.413, -0.885, 0.800)
N9: at (-2.189, -1.848, 0.963)
H10: at (0.982, 2.851, -1.958)
H11: at (0.021, 1.445, -2.500)
H12: at (1.793, 1.456, -2.965)
H13: at (1.440, 0.068, 1.141)
H14: at (-1.584, -0.151, 0.015)
H15: at (-1.858, -2.684, 0.779)
H16: at (-2.501, -1.951, 1.975)

Relaxed:
C1: at (1.002, 1.710, -2.154)
C2: at (1.333, 0.997, -0.882)
O3: at (2.403, 0.574, -0.546)
O4: at (0.227, 0.923, -0.085)
N5: at (0.510, 0.336, 1.188)
C6: at (-0.249, -0.802, 1.446)
S7: at (0.238, -1.846, 2.628)
N8: at (-1.383, -0.907, 0.743)
N9: at (-2.332, -1.909, 0.970)
H10: at (1.000, 2.782, -1.960)
H11: at (0.018, 1.427, -2.513)
H12: at (1.763, 1.482, -2.893)
H13: at (1.509, 0.149, 1.237)
H14: at (-1.630, -0.209, 0.067)
H15: at (-1.878, -2.798, 0.788)
H16: at (-2.528, -1.913, 1.966)

CO/C(C)=N\CC(C)(C)C

11.638 eV higher:
C1: at (-1.748, -2.565, -2.134)
O2: at (-0.935, -1.813, -1.234)
C3: at (-1.357, -0.649, -1.248)
C4: at (-2.531, -0.027, -1.572)
N5: at (-0.741, 0.136, -0.368)
C6: at (0.368, -0.128, 0.220)
C7: at (1.263, 0.839, 1.149)
C8: at (1.797, 1.690, 0.314)
C9: at (2.489, 0.033, 1.703)
C10: at (0.476, 1.311, 2.298)
H11: at (-2.801, -2.583, -1.700)
H12: at (-1.745, -2.217, -2.824)
H13: at (-1.463, -3.779, -2.133)
H14: at (-2.850, 1.123, -1.548)
H15: at (-2.588, -0.214, -2.892)
H16: at (-3.746, -0.371, -1.429)
H17: at (1.145, -0.667, -0.499)
H18: at (0.273, -1.005, 0.907)
H19: at (0.886, 2.290, -0.212)
H20: at (2.621, 1.585, -0.474)
H21: at (2.307, 2.682, 0.619)
H22: at (2.261, -0.525, 2.507)
H23: at (3.196, -0.345, 1.004)
H24: at (3.188, 0.869, 2.311)
H25: at (-0.601, 1.677, 1.728)
H26: at (0.109, 0.606, 2.867)
H27: at (0.892, 2.118, 2.737)

Relaxed:
C1: at (-1.828, -2.623, -2.039)
O2: at (-1.026, -1.789, -1.215)
C3: at (-1.364, -0.474, -1.069)
C4: at (-2.588, 0.033, -1.765)
N5: at (-0.653, 0.291, -0.356)
C6: at (0.518, -0.283, 0.289)
C7: at (1.277, 0.765, 1.102)
C8: at (1.734, 1.898, 0.190)
C9: at (2.491, 0.088, 1.731)
C10: at (0.373, 1.319, 2.200)
H11: at (-2.854, -2.676, -1.679)
H12: at (-1.820, -2.287, -3.075)
H13: at (-1.379, -3.610, -1.983)
H14: at (-2.682, 1.090, -1.543)
H15: at (-2.519, -0.103, -2.844)
H16: at (-3.483, -0.486, -1.422)
H17: at (1.188, -0.714, -0.462)
H18: at (0.218, -1.105, 0.948)
H19: at (0.878, 2.385, -0.274)
H20: at (2.383, 1.519, -0.602)
H21: at (2.294, 2.643, 0.758)
H22: at (2.187, -0.738, 2.378)
H23: at (3.157, -0.311, 0.964)
H24: at (3.058, 0.798, 2.334)
H25: at (-0.518, 1.773, 1.767)
H26: at (0.056, 0.523, 2.877)
H27: at (0.900, 2.072, 2.787)